# Conformers (calculated, isolated molecules, atoms numbered as in the SMILES, hydrogens last, machine-learned potential, ±0.1 kcal/mol)

## C=C/C=C(\C(N)=O)C(=O)OC

conformer: shape, ΔE (kcal/mol)
1: C1-C2-C3-C4 179°; C3-C4-C5-N6 -159°; C4-C5-N6-H16 -10°; C3-C4-C8-O9 165°; C4-C8-O10-C11 179°; hydrogen bond N6-H···O9 1.90 Å, 0.00
2: C1-C2-C3-C4 178°; C3-C4-C5-N6 -145°; C4-C5-N6-H16 -174°; C3-C4-C8-O9 -7°; C4-C8-O10-C11 179°, 2.80
3: C1-C2-C3-C4 -42°; C3-C4-C5-N6 136°; C4-C5-N6-H16 24°; C3-C4-C8-O9 -157°; C4-C8-O10-C11 -178°; hydrogen bond N6-H···O9 2.02 Å, 6.83

## C#CCC(=O)Cc1cccs1

1: C2-C3-C4-O5 -130°; C3-C4-C6-C7 56°; C4-C6-C7-C8 -104°, 0.00
2: C2-C3-C4-O5 132°; C3-C4-C6-C7 -62°; C4-C6-C7-C8 -76°, 0.29
3: C2-C3-C4-O5 -9°; C3-C4-C6-C7 43°; C4-C6-C7-C8 -105°, 1.68
4: C2-C3-C4-O5 -150°; C3-C4-C6-C7 170°; C4-C6-C7-C8 -106°, 1.71

## NCc1cccc(S(=O)(=O)NCC(F)(F)F)c1

1: H18-N1-C2-C3 172°; N1-C2-C3-C4 130°; C6-C7-S8-O9 153°; C7-S8-N11-C12 -66°; S8-N11-C12-C13 -160°, 0.00
2: H18-N1-C2-C3 -68°; N1-C2-C3-C4 157°; C6-C7-S8-O9 -144°; C7-S8-N11-C12 -80°; S8-N11-C12-C13 106°, 0.04
3: H18-N1-C2-C3 -71°; N1-C2-C3-C4 138°; C6-C7-S8-O9 15°; C7-S8-N11-C12 63°; S8-N11-C12-C13 161°, 0.16
4: H18-N1-C2-C3 -69°; N1-C2-C3-C4 -37°; C6-C7-S8-O9 40°; C7-S8-N11-C12 -82°; S8-N11-C12-C13 159°, 0.60
5: H18-N1-C2-C3 57°; N1-C2-C3-C4 89°; C6-C7-S8-O9 -6°; C7-S8-N11-C12 80°; S8-N11-C12-C13 -135°, 0.72

## FC(F)CO[SiH2]c1ccc(C(F)(F)F)cc1

1: F1-C2-C4-O5 -66°; C2-C4-O5-Si6 82°; C4-O5-Si6-C7 36°; O5-Si6-C7-C8 -98°; C9-C10-C11-F12 -152°, 0.00
2: F1-C2-C4-O5 68°; C2-C4-O5-Si6 -150°; C4-O5-Si6-C7 51°; O5-Si6-C7-C8 -136°; C9-C10-C11-F12 -148°, 0.17
3: F1-C2-C4-O5 -68°; C2-C4-O5-Si6 88°; C4-O5-Si6-C7 -100°; O5-Si6-C7-C8 98°; C9-C10-C11-F12 34°, 0.53
4: F1-C2-C4-O5 67°; C2-C4-O5-Si6 -88°; C4-O5-Si6-C7 -156°; O5-Si6-C7-C8 -135°; C9-C10-C11-F12 162°, 0.68
5: F1-C2-C4-O5 174°; C2-C4-O5-Si6 179°; C4-O5-Si6-C7 61°; O5-Si6-C7-C8 -116°; C9-C10-C11-F12 -31°, 0.81

## CC(C)c1nccc(N)n1

1: C1-C2-C4-N5 120°; C7-C8-N9-H20 22°, 0.00
2: C1-C2-C4-N5 -61°; C7-C8-N9-H20 -167°, 0.03

## C=C(C)[C@H](CN)CCC

1: C1-C2-C4-C5 -111°; C2-C4-C5-N6 62°; C4-C5-N6-H18 -176°; C2-C4-C7-C8 -55°; C4-C7-C8-C9 -62°, 0.00
2: C1-C2-C4-C5 -112°; C2-C4-C5-N6 170°; C4-C5-N6-H18 -57°; C2-C4-C7-C8 -57°; C4-C7-C8-C9 -178°, 0.96